## Bond lengths and angles, computed (gas phase, atoms numbered as in the SMILES, hydrogens last)

### CS[C@H]1CC[C@H](O)[C@](O)(CC(O)O)[C@H]1C=O

{"bond": "C1-S2", "length_angstrom": 1.801}
{"bond": "S2-C3", "length_angstrom": 1.814}
{"bond": "C3-C4", "length_angstrom": 1.527}
{"bond": "C4-C5", "length_angstrom": 1.527}
{"bond": "C5-C6", "length_angstrom": 1.516}
{"bond": "C6-O7", "length_angstrom": 1.415}
{"bond": "C6-C8", "length_angstrom": 1.537}
{"bond": "C8-O9", "length_angstrom": 1.429}
{"bond": "C8-C10", "length_angstrom": 1.536}
{"bond": "C10-C11", "length_angstrom": 1.536}
{"bond": "C11-O12", "length_angstrom": 1.409}
{"bond": "C11-O13", "length_angstrom": 1.394}
{"bond": "C8-C14", "length_angstrom": 1.554}
{"bond": "C14-C15", "length_angstrom": 1.518}
{"bond": "C15=O16", "length_angstrom": 1.214}
{"bond": "C14-C3", "length_angstrom": 1.539}

{"angle": "C1-S2-C3", "value_degrees": 99.9}
{"angle": "S2-C3-C4", "value_degrees": 109.2}
{"angle": "S2-C3-C14", "value_degrees": 113.6}
{"angle": "C4-C3-C14", "value_degrees": 110.6}
{"angle": "C3-C4-C5", "value_degrees": 111.0}
{"angle": "C4-C5-C6", "value_degrees": 110.6}
{"angle": "C5-C6-O7", "value_degrees": 108.8}
{"angle": "C5-C6-C8", "value_degrees": 112.3}
{"angle": "O7-C6-C8", "value_degrees": 112.6}
{"angle": "C6-C8-O9", "value_degrees": 108.5}
{"angle": "C6-C8-C10", "value_degrees": 116.7}
{"angle": "C6-C8-C14", "value_degrees": 106.8}
{"angle": "O9-C8-C10", "value_degrees": 105.4}
{"angle": "O9-C8-C14", "value_degrees": 110.7}

### CS[C@H]1CC[C@H](O)[C@H](P(C)C)C1

{"bond": "C1-S2", "length_angstrom": 1.801}
{"bond": "S2-C3", "length_angstrom": 1.811}
{"bond": "C3-C4", "length_angstrom": 1.525}
{"bond": "C4-C5", "length_angstrom": 1.528}
{"bond": "C5-C6", "length_angstrom": 1.521}
{"bond": "C6-O7", "length_angstrom": 1.423}
{"bond": "C6-C8", "length_angstrom": 1.526}
{"bond": "C8-P9", "length_angstrom": 1.872}
{"bond": "P9-C10", "length_angstrom": 1.836}
{"bond": "P9-C11", "length_angstrom": 1.840}
{"bond": "C8-C12", "length_angstrom": 1.533}
{"bond": "C12-C3", "length_angstrom": 1.526}

{"angle": "C1-S2-C3", "value_degrees": 100.4}
{"angle": "S2-C3-C4", "value_degrees": 113.3}
{"angle": "S2-C3-C12", "value_degrees": 107.4}
{"angle": "C4-C3-C12", "value_degrees": 109.9}
{"angle": "C3-C4-C5", "value_degrees": 110.6}
{"angle": "C4-C5-C6", "value_degrees": 111.3}
{"angle": "C5-C6-O7", "value_degrees": 111.6}
{"angle": "C5-C6-C8", "value_degrees": 111.9}
{"angle": "O7-C6-C8", "value_degrees": 107.9}
{"angle": "C6-C8-P9", "value_degrees": 111.9}
{"angle": "C6-C8-C12", "value_degrees": 108.3}
{"angle": "P9-C8-C12", "value_degrees": 112.7}
{"angle": "C8-P9-C10", "value_degrees": 100.0}
{"angle": "C8-P9-C11", "value_degrees": 99.2}

### CS[C@H]1CC[C@@H](O)[C@H](P(C)C)C1

{"bond": "C1-S2", "length_angstrom": 1.800}
{"bond": "S2-C3", "length_angstrom": 1.819}
{"bond": "C3-C4", "length_angstrom": 1.528}
{"bond": "C4-C5", "length_angstrom": 1.523}
{"bond": "C5-C6", "length_angstrom": 1.518}
{"bond": "C6-O7", "length_angstrom": 1.416}
{"bond": "C6-C8", "length_angstrom": 1.533}
{"bond": "C8-P9", "length_angstrom": 1.857}
{"bond": "P9-C10", "length_angstrom": 1.833}
{"bond": "P9-C11", "length_angstrom": 1.836}
{"bond": "C8-C12", "length_angstrom": 1.529}
{"bond": "C12-C3", "length_angstrom": 1.529}

{"angle": "C1-S2-C3", "value_degrees": 99.6}
{"angle": "S2-C3-C4", "value_degrees": 113.7}
{"angle": "S2-C3-C12", "value_degrees": 108.5}
{"angle": "C4-C3-C12", "value_degrees": 109.9}
{"angle": "C3-C4-C5", "value_degrees": 112.2}
{"angle": "C4-C5-C6", "value_degrees": 111.7}
{"angle": "C5-C6-O7", "value_degrees": 106.8}
{"angle": "C5-C6-C8", "value_degrees": 110.9}
{"angle": "O7-C6-C8", "value_degrees": 112.3}
{"angle": "C6-C8-P9", "value_degrees": 110.0}
{"angle": "C6-C8-C12", "value_degrees": 110.0}
{"angle": "P9-C8-C12", "value_degrees": 115.9}
{"angle": "C8-P9-C10", "value_degrees": 100.6}
{"angle": "C8-P9-C11", "value_degrees": 102.8}

### CS[C@H]1CC[C@@H](O)[C@@H](P(C)C)C1

{"bond": "C1-S2", "length_angstrom": 1.800}
{"bond": "S2-C3", "length_angstrom": 1.812}
{"bond": "C3-C4", "length_angstrom": 1.523}
{"bond": "C4-C5", "length_angstrom": 1.526}
{"bond": "C5-C6", "length_angstrom": 1.519}
{"bond": "C6-O7", "length_angstrom": 1.421}
{"bond": "C6-C8", "length_angstrom": 1.535}
{"bond": "C8-P9", "length_angstrom": 1.855}
{"bond": "P9-C10", "length_angstrom": 1.834}
{"bond": "P9-C11", "length_angstrom": 1.836}
{"bond": "C8-C12", "length_angstrom": 1.530}
{"bond": "C12-C3", "length_angstrom": 1.527}

{"angle": "C1-S2-C3", "value_degrees": 100.4}
{"angle": "S2-C3-C4", "value_degrees": 113.4}
{"angle": "S2-C3-C12", "value_degrees": 107.2}
{"angle": "C4-C3-C12", "value_degrees": 110.8}
{"angle": "C3-C4-C5", "value_degrees": 110.6}
{"angle": "C4-C5-C6", "value_degrees": 111.6}
{"angle": "C5-C6-O7", "value_degrees": 106.7}
{"angle": "C5-C6-C8", "value_degrees": 111.0}
{"angle": "O7-C6-C8", "value_degrees": 111.6}
{"angle": "C6-C8-P9", "value_degrees": 109.5}
{"angle": "C6-C8-C12", "value_degrees": 110.7}
{"angle": "P9-C8-C12", "value_degrees": 111.7}
{"angle": "C8-P9-C10", "value_degrees": 100.9}
{"angle": "C8-P9-C11", "value_degrees": 99.6}

### CS[C@H]1CC[C@H](O)[C@H]1[C@H](F)Oc1c[nH]c(S(C)(=O)=O)c1

{"bond": "C1-S2", "length_angstrom": 1.804}
{"bond": "S2-C3", "length_angstrom": 1.822}
{"bond": "C3-C4", "length_angstrom": 1.532}
{"bond": "C4-C5", "length_angstrom": 1.533}
{"bond": "C5-C6", "length_angstrom": 1.537}
{"bond": "C6-O7", "length_angstrom": 1.418}
{"bond": "C6-C8", "length_angstrom": 1.540}
{"bond": "C8-C9", "length_angstrom": 1.498}
{"bond": "C9-F10", "length_angstrom": 1.400}
{"bond": "C9-O11", "length_angstrom": 1.382}
{"bond": "O11-C12", "length_angstrom": 1.368}
{"bond": "C12:C13", "length_angstrom": 1.382}
{"bond": "C13:N14", "length_angstrom": 1.365}
{"bond": "N14:C15", "length_angstrom": 1.363}
{"bond": "C15-S16", "length_angstrom": 1.736}
{"bond": "S16-C17", "length_angstrom": 1.765}
{"bond": "S16=O18", "length_angstrom": 1.436}
{"bond": "S16=O19", "length_angstrom": 1.429}
{"bond": "C15:C20", "length_angstrom": 1.378}
{"bond": "C8-C3", "length_angstrom": 1.533}
{"bond": "C20:C12", "length_angstrom": 1.410}

{"angle": "C1-S2-C3", "value_degrees": 101.4}
{"angle": "S2-C3-C4", "value_degrees": 108.7}
{"angle": "S2-C3-C8", "value_degrees": 114.5}
{"angle": "C4-C3-C8", "value_degrees": 100.7}
{"angle": "C3-C4-C5", "value_degrees": 103.9}
{"angle": "C4-C5-C6", "value_degrees": 105.7}
{"angle": "C5-C6-O7", "value_degrees": 109.4}
{"angle": "C5-C6-C8", "value_degrees": 105.2}
{"angle": "O7-C6-C8", "value_degrees": 112.4}
{"angle": "C6-C8-C9", "value_degrees": 112.9}
{"angle": "C6-C8-C3", "value_degrees": 104.9}
{"angle": "C9-C8-C3", "value_degrees": 116.3}
{"angle": "C8-C9-F10", "value_degrees": 108.4}
{"angle": "C8-C9-O11", "value_degrees": 109.3}

### CS[C@H]1CC[C@H](OCOc2cnno2)[C@H]2CCC[C@](C)(CO)[C@@]12N

{"bond": "C1-S2", "length_angstrom": 1.804}
{"bond": "S2-C3", "length_angstrom": 1.826}
{"bond": "C3-C4", "length_angstrom": 1.532}
{"bond": "C4-C5", "length_angstrom": 1.521}
{"bond": "C5-C6", "length_angstrom": 1.514}
{"bond": "C6-O7", "length_angstrom": 1.440}
{"bond": "O7-C8", "length_angstrom": 1.361}
{"bond": "C8-O9", "length_angstrom": 1.459}
{"bond": "O9-C10", "length_angstrom": 1.320}
{"bond": "C10:C11", "length_angstrom": 1.367}
{"bond": "C11:N12", "length_angstrom": 1.365}
{"bond": "N12:N13", "length_angstrom": 1.242}
{"bond": "N13:O14", "length_angstrom": 1.509}
{"bond": "C6-C15", "length_angstrom": 1.528}
{"bond": "C15-C16", "length_angstrom": 1.540}
{"bond": "C16-C17", "length_angstrom": 1.533}
{"bond": "C17-C18", "length_angstrom": 1.518}
{"bond": "C18-C19", "length_angstrom": 1.548}
{"bond": "C19-C20", "length_angstrom": 1.534}
{"bond": "C19-C21", "length_angstrom": 1.545}
{"bond": "C21-O22", "length_angstrom": 1.415}
{"bond": "C19-C23", "length_angstrom": 1.598}
{"bond": "C23-N24", "length_angstrom": 1.474}
{"bond": "C23-C3", "length_angstrom": 1.563}
{"bond": "O14:C10", "length_angstrom": 1.317}
{"bond": "C23-C15", "length_angstrom": 1.555}

{"angle": "C1-S2-C3", "value_degrees": 102.7}
{"angle": "S2-C3-C4", "value_degrees": 106.5}
{"angle": "S2-C3-C23", "value_degrees": 118.1}
{"angle": "C4-C3-C23", "value_degrees": 116.5}
{"angle": "C3-C4-C5", "value_degrees": 111.7}
{"angle": "C4-C5-C6", "value_degrees": 111.4}
{"angle": "C5-C6-O7", "value_degrees": 108.5}
{"angle": "C5-C6-C15", "value_degrees": 110.6}
{"angle": "O7-C6-C15", "value_degrees": 108.3}
{"angle": "C6-O7-C8", "value_degrees": 113.6}
{"angle": "O7-C8-O9", "value_degrees": 107.3}
{"angle": "C8-O9-C10", "value_degrees": 116.3}
{"angle": "O9-C10-C11", "value_degrees": 128.9}
{"angle": "O9-C10-O14", "value_degrees": 120.4}